A distorted molecule: computed positions (Å) and forces (eV/Å, ±0.009); atoms in the order of the SMILES, hydrogens last

O=C(O)[C@H](CB(O)O)C(F)(F)F:

Energy above the relaxed shape: 6.784 eV

{"atoms": ["O", "C", "O", "C", "C", "B", "O", "O", "C", "F", "F", "F", "H", "H", "H", "H", "H", "H"],
 "positions": [[-0.899, 1.488, 1.256], [-1.305, 0.501, 1.016], [-2.463, -0.073, 0.704], [0.04, -0.366, 0.517], [0.488, -0.122, -0.697], [1.277, 1.094, -0.924], [2.031, 1.685, -2.2], [1.192, 2.432, -0.054], [-0.186, -1.897, 0.6], [0.892, -2.494, 0.706], [-0.876, -2.162, 1.963], [-1.254, -2.415, -0.181], [-3.068, 0.757, 0.915], [0.799, -0.113, 1.384], [1.076, -0.93, -1.336], [-0.335, -0.018, -1.517], [2.001, 0.75, -2.712], [0.504, 2.371, 0.617]],
 "forces": [[0.707, 12.495, 4.388], [1.786, -12.995, -5.723], [-1.825, 4.009, 1.59], [-3.787, -4.599, 9.547], [1.884, -0.037, -11.287], [2.646, 10.624, -1.367], [-2.486, -6.64, 2.127], [0.375, -4.231, -2.257], [-7.008, 1.931, 4.603], [2.375, -2.798, -1.173], [1.706, 0.766, -2.39], [3.468, 0.737, 0.333], [0.631, -2.539, -0.74], [-1.436, -0.73, -1.659], [-0.789, 0.744, 1.892], [0.8, 0.084, 1.313], [0.588, 3.348, 0.888], [0.364, -0.17, -0.086]]}